Calculated positions (Å) and forces (eV/Å, ±0.009), a distorted molecule. Atoms in the order of the SMILES, hydrogens last

**CC(=O)[C@H](O)[C@H](O)Cc1ccc([N+](=O)[O-])cc1**

Energy above the relaxed shape: 5.968 eV

atom	x (Å)	y (Å)	z (Å)	Fx (eV/Å)	Fy (eV/Å)	Fz (eV/Å)
C1	-2.702	-2.437	-0.785	-5.175	-1.950	2.415
C2	-3.192	-0.921	-0.393	14.783	-7.304	-2.445
O3	-4.206	-0.657	-0.090	-11.531	3.867	2.958
C4	-1.853	-0.021	-0.141	-4.260	-3.387	0.867
O5	-2.427	1.045	0.377	-3.438	4.712	2.212
C6	-1.213	0.221	-1.407	4.381	0.221	-0.805
O7	-0.488	-0.973	-1.876	-8.315	3.972	-7.628
C8	-0.217	1.490	-1.304	1.382	-6.356	3.561
C9	0.916	1.118	-0.312	-0.165	-0.609	-2.440
C10	0.722	1.219	1.008	-4.559	2.578	4.371
C11	1.623	0.914	1.976	1.829	-0.592	-2.696
C12	2.815	0.451	1.475	3.050	-0.880	4.486
N13	3.969	0.101	2.479	2.468	-1.733	-4.698
O14	3.753	0.169	3.610	-1.451	0.835	4.820
O15	5.087	-0.368	2.041	-2.640	1.338	0.009
C16	3.185	0.183	0.265	-2.662	0.009	-6.833
C17	2.098	0.514	-0.681	1.402	0.325	-0.258
H18	-2.516	-2.447	-1.825	1.023	-0.476	-0.740
H19	-2.139	-3.101	-0.031	0.297	1.948	-1.392
H20	-3.738	-3.146	-0.639	2.141	2.058	-0.766
H21	-1.306	-0.584	0.634	0.363	-0.015	-0.585
H22	-3.494	0.982	0.508	3.657	-0.387	-0.690
H23	-1.882	0.525	-2.150	-1.223	-0.027	-1.193
H24	0.056	-1.147	-1.279	7.530	-2.502	7.997
H25	0.067	1.568	-2.242	1.714	1.207	-4.257
H26	-0.787	2.176	-0.892	-2.464	3.872	1.442
H27	-0.269	1.685	1.410	1.676	-0.829	-0.940
H28	1.704	1.122	2.962	-1.024	0.636	3.028
H29	4.073	-0.267	-0.146	0.193	0.161	0.629
H30	2.150	0.500	-1.752	1.016	-0.695	-0.429